**Computed geometry (gas phase, Å, at the energy minimum)**

25
C10H10N4O
N -2.404 2.716 -1.571
H 0.450 0.657 2.740
O -2.782 0.965 -2.950
H 2.406 -0.771 2.896
C -2.149 1.476 -1.885
H 0.732 -3.188 -0.998
H -0.452 -2.931 -2.197
C 1.449 -1.633 1.108
H 2.178 -2.232 0.561
C 2.118 -0.483 1.888
C -0.610 1.216 -0.070
N -0.095 -2.700 -1.287
C -0.231 -1.392 -0.911
N -1.783 3.273 -0.493
H 3.020 -0.177 1.359
C 0.296 0.388 0.632
H -0.490 3.079 1.054
C -1.244 0.636 -1.167
H 1.583 1.656 1.842
C 0.486 -0.900 0.214
H -2.478 0.049 -3.021
N -1.070 -0.636 -1.595
C 1.105 0.678 1.865
H 0.905 -2.310 1.772
C -0.939 2.565 0.214
SMILES: Nc1nc2c(O)nncc2c2c1CCC2

26
C10H9N3O2S2
H 0.973 2.714 -4.634
C -0.876 0.500 1.438
C -1.072 1.947 -1.900
H -1.565 3.337 -4.892
S 0.564 1.837 -2.406
C 0.418 0.366 2.257
H 0.028 -3.982 1.245
H 3.499 -3.751 2.386
O -0.505 1.025 0.162
N 0.473 -3.110 1.464
C -1.534 1.472 -0.593
C 0.853 -1.043 2.057
S -1.661 -1.155 1.231
H 2.782 -4.495 1.102
C -1.135 2.874 -4.019
H -1.621 1.151 1.885
N 2.618 -4.050 1.994
N 2.038 -1.724 2.259
H 0.209 0.578 3.308
H 1.133 1.102 1.894
O -2.681 1.481 -0.225
C -0.105 -1.865 1.575
C -1.866 2.519 -2.861
C 1.764 -2.954 1.900
C 0.195 2.558 -3.906
H -2.925 2.668 -2.718
SMILES: Nc1nc2c([nH]1)S[C@H](OC(=O)c1cccs1)C2

36
C13H14N8S
H 2.725 -0.288 3.758
N -4.861 -2.552 -3.660
N -0.576 2.597 -1.599
N -3.951 -2.187 -2.824
H 0.814 3.897 -0.866
S -5.262 -1.277 -4.635
H 3.497 -1.199 2.484
N -4.234 -0.203 -3.977
C -2.197 1.029 -2.434
C 1.158 -2.671 1.817
H -1.855 1.168 -3.463
N -2.683 -0.303 -2.214
H 3.593 3.428 1.470
N -0.627 0.377 -0.715
C 2.524 -0.862 2.854
H -2.982 1.771 -2.269
C 1.627 -2.061 3.129
H 2.164 -2.793 3.733
N 2.727 3.430 0.957
C -1.054 1.329 -1.508
H 2.764 3.939 0.092
C -3.609 -0.859 -3.015
H -2.172 -0.887 -1.572
H 2.031 -2.934 1.212
H -0.696 -1.614 1.527
H 0.757 -1.743 3.709
C 0.905 -0.306 1.010
C 2.115 2.197 0.939
C 1.008 1.946 0.070
N 2.551 1.297 1.784
C 0.419 0.670 0.107
C 0.289 -1.679 1.055
C 1.945 0.075 1.831
H 0.600 -3.591 1.990
H 0.109 -2.023 0.036
C 0.439 2.881 -0.813
SMILES: Nc1nc2c(c3nc(CNc4nnsn4)ncc13)CCCC2

35
C12H12ClN7O3
H -4.277 -0.307 1.700
O 1.884 -0.605 -2.184
C -2.289 -0.716 1.467
H 0.782 -3.366 1.164
Cl 3.419 -3.344 2.169
C 0.315 -0.344 0.634
H -2.571 2.335 -0.213
H 2.457 -1.264 2.589
N -1.357 -1.612 1.802
N -3.546 -0.974 1.878
H -0.388 1.498 -0.232
C -0.656 0.608 0.324
C -2.933 1.481 0.356
O 1.714 1.525 -1.443
H 2.195 0.677 0.736
C -1.974 0.452 0.720
H 2.389 -2.170 -0.318
N 1.623 2.324 -4.834
C 0.867 -2.508 1.836
C -0.097 -1.437 1.398
N -4.173 1.417 0.672
H -5.757 2.382 0.472
C 1.647 2.046 -2.687
O -4.853 2.539 0.191
N 1.741 1.403 -3.857
H 0.584 -2.847 2.830
C 2.293 -2.003 1.806
H 3.668 -1.174 0.369
N 1.477 3.324 -2.891
H -3.692 -1.787 2.446
C 1.805 0.166 -1.270
C 2.611 -1.423 0.445
H 1.858 0.420 -4.029
C 1.766 -0.172 0.200
N 1.468 3.459 -4.246
SMILES: Nc1nc2c(cc1/C=N/O)[C@H](C(=O)Oc1nnn[nH]1)C[C@H](Cl)C2

38
C12H14N6O6
N -2.243 -4.158 -0.024
H 1.054 -3.811 -2.869
H 0.543 -0.033 1.998
H 1.376 -1.378 -2.298
C 0.846 4.303 -0.081
N -1.022 -5.310 -1.520
N 1.515 3.188 0.582
N -1.183 -1.992 -0.208
C -1.324 -3.267 -0.531
C -0.210 -1.384 -0.861
C 0.434 -3.317 -2.134
O -0.283 1.909 0.389
O -2.458 -0.060 1.846
C -1.992 -5.357 -0.648
C 2.827 3.592 1.112
O 0.054 -0.076 -0.558
O -2.020 0.858 -0.526
H -2.487 -7.251 -0.924
N 2.810 5.038 1.067
H 2.577 5.228 -0.994
C 1.972 5.345 -0.095
H -2.848 -3.996 0.761
H -0.012 4.638 0.504
H -3.677 -6.356 -0.167
H 3.615 3.206 0.465
C 0.615 -1.976 -1.823
O -0.315 -0.386 2.346
C -0.893 0.632 0.184
H 1.607 6.367 -0.054
C -0.573 -3.997 -1.460
H -2.749 0.597 0.062
H 0.503 4.022 -1.073
H 2.351 5.383 1.902
C 0.997 1.987 0.833
O 1.599 1.095 1.419
H 2.971 3.207 2.117
C -1.289 -0.001 1.558
N -2.688 -6.491 -0.295
SMILES: Nc1nc2ccc(O[C@](O)(OC(=O)N3CCNC3)C(=O)O)nc2[nH]1